Geometry, calculated (isolated molecules, Å, at the energy minimum)

33
C12H16N2O3
C -2.547 -1.338 2.586
H 1.876 3.849 -0.841
H 2.195 -0.296 -2.009
H -0.785 -0.154 2.528
H -3.411 -3.719 0.330
O -4.893 -2.254 3.589
H 0.597 2.616 -0.853
C -3.271 -2.344 1.959
C 2.466 1.954 -0.016
H 2.946 -1.277 -0.731
C 1.282 3.087 -3.283
H 3.763 0.172 -1.345
C -1.360 -0.914 2.018
H 0.707 -1.665 -0.634
H 1.622 2.748 -4.256
C -2.828 -2.935 0.786
N 2.179 0.534 -0.061
C -0.885 -1.467 0.816
H -1.289 -2.940 -0.693
H 3.530 2.095 -0.200
N -4.523 -2.798 2.557
C -1.641 -2.493 0.227
C 1.672 2.783 -1.005
C 0.993 0.113 0.464
C 0.339 -1.032 0.162
H 0.583 0.791 1.204
H 2.251 2.317 0.991
O 2.042 2.405 -2.310
H 0.217 2.865 -3.174
H 1.425 4.169 -3.207
C 2.798 -0.262 -1.098
H -2.914 -0.915 3.507
O -5.133 -3.696 1.991

Structure: COCCN(C)/C=C/c1ccc([N+](=O)[O-])cc1

33
C12H16N2O3
N -0.381 0.654 2.000
H 3.692 1.261 -0.483
H 3.553 1.510 -2.951
O 2.474 1.292 -5.076
H -0.300 -0.326 -2.927
H 2.870 -0.071 1.522
C 1.611 0.619 -3.049
H -1.243 1.216 0.133
H 1.132 -0.215 3.078
H -2.239 0.713 2.906
C 1.754 0.356 -0.285
O -2.422 -1.027 0.937
O 0.523 0.352 -5.061
H -3.236 -1.935 -0.675
H -0.999 -0.177 3.802
H -3.624 -2.715 0.874
H -1.050 -1.989 2.136
C -0.785 1.642 1.027
H 0.087 2.221 0.731
H -2.003 -2.904 0.166
C -2.842 -2.213 0.298
C 0.633 -0.102 -0.995
C 2.748 1.064 -2.388
C 0.555 0.029 -2.372
H -1.509 2.309 1.496
C 1.878 0.161 1.157
C 0.895 0.169 2.088
H -0.173 -0.586 -0.461
C -1.401 0.023 2.804
C 2.813 0.921 -1.012
N 1.530 0.765 -4.502
H -2.650 -1.732 2.867
C -1.889 -1.285 2.215

Structure: COCCN(C)/C=C\c1ccc([N+](=O)[O-])cc1

30
C11H16N2O
H -3.393 -1.416 -3.726
H -0.885 0.638 2.104
H 1.462 -0.747 -1.151
H -0.469 -4.291 -3.600
C -0.303 1.522 2.393
N 0.762 1.535 0.140
H -0.824 2.731 0.718
H 0.980 -2.882 -2.192
C 0.082 2.310 1.158
H -1.040 0.968 -0.671
C 2.161 1.223 0.334
H -2.073 0.135 -2.371
C 0.439 -0.416 -1.269
C 0.586 0.332 4.189
C -0.413 -1.238 -2.117
C -0.803 -3.305 -3.299
H 0.728 3.139 1.449
O 0.872 1.133 3.065
C 0.005 0.683 -0.612
H 1.533 0.078 4.656
H 2.626 2.026 0.898
H 2.305 0.290 0.884
H 2.648 1.141 -0.638
C -1.673 -0.846 -2.587
C 0.015 -2.511 -2.509
H -0.037 0.871 4.909
N -2.013 -2.940 -3.732
H -0.930 2.142 3.048
C -2.417 -1.718 -3.366
H 0.069 -0.586 3.896

Structure: COCCN(C)/C=C/c1ccncc1

30
C11H16N2O
C -0.974 -0.737 -1.722
C 1.223 1.944 1.488
H -2.539 -1.192 -3.134
N -0.999 1.092 0.835
C -1.311 -0.222 1.348
H -1.823 -3.534 -3.444
H 1.468 2.166 0.441
H 3.300 -0.529 1.891
C -1.200 1.452 -0.471
H -0.610 3.030 1.470
C -0.279 2.010 1.684
H 0.760 -0.710 -0.434
H -2.099 -0.659 0.739
H 3.293 0.638 0.549
H 1.325 -3.073 -0.855
C -1.677 -1.568 -2.600
C -1.333 0.671 -1.568
H -1.315 2.526 -0.596
H 3.619 1.191 2.208
H -0.459 -0.904 1.357
C 0.140 -1.304 -1.092
O 1.657 0.645 1.820
H -0.518 1.784 2.723
C 3.041 0.486 1.603
N -0.222 -3.433 -2.159
C 0.463 -2.630 -1.338
C -1.274 -2.883 -2.775
H -1.673 -0.113 2.370
H 1.721 2.689 2.121
H -1.704 1.166 -2.456

Structure: COCCN(C)/C=C\c1ccncc1